Conformers (calculated, gas phase, atoms numbered as in the SMILES, hydrogens last, machine-learned potential, ±0.4 kJ/mol)

**CP(C)[C@@H](O)Cn1ccc(Oc2nnns2)c1**

conformer,shape,relative energy (kJ/mol)
1,C1-P2-C4-O5 55°; P2-C4-O5-H25 -178°; P2-C4-C6-N7 179°; C4-C6-N7-C8 98°; C9-C10-O11-C12 -174°,0.00
2,C1-P2-C4-O5 -42°; P2-C4-O5-H25 -48°; P2-C4-C6-N7 -56°; C4-C6-N7-C8 109°; C9-C10-O11-C12 -145°,3.49
3,C1-P2-C4-O5 173°; P2-C4-O5-H25 56°; P2-C4-C6-N7 -58°; C4-C6-N7-C8 -79°; C9-C10-O11-C12 179°,3.50
4,C1-P2-C4-O5 171°; P2-C4-O5-H25 59°; P2-C4-C6-N7 -57°; C4-C6-N7-C8 97°; C9-C10-O11-C12 -173°,5.66
5,C1-P2-C4-O5 63°; P2-C4-O5-H25 179°; P2-C4-C6-N7 178°; C4-C6-N7-C8 -85°; C9-C10-O11-C12 171°,6.24

**C=C[C@@H](N/C=C/c1ccc(N)cc1)B(O)O**

conformer,shape,relative energy (kJ/mol)
1,C1-C2-C3-N4 153°; C2-C3-N4-C5 -70°; C3-N4-C5-C6 10°; C5-C6-C7-C8 -20°; C9-C10-N11-H26 157°,0.00
2,C1-C2-C3-N4 139°; C2-C3-N4-C5 -165°; C3-N4-C5-C6 12°; C5-C6-C7-C8 156°; C9-C10-N11-H26 -156°,4.78
3,C1-C2-C3-N4 130°; C2-C3-N4-C5 177°; C3-N4-C5-C6 16°; C5-C6-C7-C8 -19°; C9-C10-N11-H26 -155°,15.66
4,C1-C2-C3-N4 130°; C2-C3-N4-C5 -54°; C3-N4-C5-C6 154°; C5-C6-C7-C8 10°; C9-C10-N11-H26 -156°,16.86

**C=C[C@@H](N/C=C\c1ccc(N)cc1)B(O)O**

conformer,shape,relative energy (kJ/mol)
1,C1-C2-C3-N4 137°; C2-C3-N4-C5 -72°; C3-N4-C5-C6 -157°; C5-C6-C7-C8 152°; C9-C10-N11-H26 155°,0.00
2,C1-C2-C3-N4 -11°; C2-C3-N4-C5 -63°; C3-N4-C5-C6 156°; C5-C6-C7-C8 34°; C9-C10-N11-H26 155°,16.22
3,C1-C2-C3-N4 131°; C2-C3-N4-C5 -57°; C3-N4-C5-C6 157°; C5-C6-C7-C8 142°; C9-C10-N11-H26 -156°,25.82
4,C1-C2-C3-N4 -2°; C2-C3-N4-C5 -156°; C3-N4-C5-C6 -150°; C5-C6-C7-C8 41°; C9-C10-N11-H26 27°,26.44
5,C1-C2-C3-N4 -1°; C2-C3-N4-C5 69°; C3-N4-C5-C6 -157°; C5-C6-C7-C8 148°; C9-C10-N11-H26 156°,30.47

**ClC[C@H]1C=C[C@@H](c2ccc(Cl)cc2)C=C1**

conformer,shape,relative energy (kJ/mol)
1,Cl1-C2-C3-C4 -64°; C5-C6-C7-C8 63°,0.00
2,Cl1-C2-C3-C4 171°; C5-C6-C7-C8 -115°,1.03

**CCCOc1cccc(S)c1**

conformer,shape,relative energy (kJ/mol)
1,C1-C2-C3-O4 65°; C2-C3-O4-C5 -179°; C3-O4-C5-C6 -179°; C8-C9-S10-H22 3°,0.00
2,C1-C2-C3-O4 -64°; C2-C3-O4-C5 178°; C3-O4-C5-C6 1°; C8-C9-S10-H22 179°,0.18
3,C1-C2-C3-O4 63°; C2-C3-O4-C5 -179°; C3-O4-C5-C6 0°; C8-C9-S10-H22 1°,0.28
4,C1-C2-C3-O4 -180°; C2-C3-O4-C5 -179°; C3-O4-C5-C6 0°; C8-C9-S10-H22 -179°,0.81
5,C1-C2-C3-O4 180°; C2-C3-O4-C5 180°; C3-O4-C5-C6 0°; C8-C9-S10-H22 3°,0.97

**Nc1ccc(CC=C=Cc2ccc(Cl)cc2)cc1**

conformer,shape,relative energy (kJ/mol)
1,H19-N1-C2-C3 156°; C4-C5-C6-C7 102°; C5-C6-C7-C8 108°; C8-C9-C10-C11 -5°,0.00
2,H19-N1-C2-C3 -156°; C4-C5-C6-C7 97°; C5-C6-C7-C8 108°; C8-C9-C10-C11 177°,0.13
3,H19-N1-C2-C3 28°; C4-C5-C6-C7 -84°; C5-C6-C7-C8 43°; C8-C9-C10-C11 13°,1.68
4,H19-N1-C2-C3 -156°; C4-C5-C6-C7 79°; C5-C6-C7-C8 -122°; C8-C9-C10-C11 180°,3.28